**Bonds broken and formed (computed, gas phase, 298.15 K, bond dissociation enthalpies in kcal/mol, ±0.6 kcal/mol)**

C=CC=C(C(=O)Cl)c1cccs1 + C (methane) -> Cc1cccs1 (2-methylthiophene) + C=CC=CC(=O)Cl: ΔH 3.3 kcal/mol
  broken: C-C in C=CC=C(C(=O)Cl)c1cccs1 119.7, C-H in C (methane) 104.7
  formed: C-C in Cc1cccs1 (2-methylthiophene) 108.3, C-H in C=CC=CC(=O)Cl 112.8

C=CC=C(C(=O)F)c1ccc(C(F)(F)F)cc1 + CCl (chloromethane) -> C (methane) + C=CC=C(C(=O)F)c1ccc(C(F)(F)F)c(Cl)c1: ΔH -1.8 kcal/mol
  broken: H-C in C=CC=C(C(=O)F)c1ccc(C(F)(F)F)cc1 114.3, C-Cl in CCl (chloromethane) 83.6
  formed: H-C in C (methane) 104.7, C-Cl in C=CC=C(C(=O)F)c1ccc(C(F)(F)F)c(Cl)c1 95.0

C=CC=C(C(=O)OC(C)=O)c1ccc(F)cc1 + Cl (hydrogen chloride) -> CC(=O)OCl + C=CC=C(C=O)c1ccc(F)cc1: ΔH 53.1 kcal/mol
  broken: O-C in C=CC=C(C(=O)OC(C)=O)c1ccc(F)cc1 87.6, Cl-H in Cl (hydrogen chloride) 103.0
  formed: O-Cl in CC(=O)OCl 47.0, C-H in C=CC=C(C=O)c1ccc(F)cc1 90.5

C=CC=C(C(=O)OC)c1ccc(Cl)cc1 + ClCl (chlorine) -> Clc1ccc(Cl)cc1 + C=CC=C(Cl)C(=O)OC: ΔH -17.4 kcal/mol
  broken: C-C in C=CC=C(C(=O)OC)c1ccc(Cl)cc1 116.4, Cl-Cl in ClCl (chlorine) 57.8
  formed: C-Cl in Clc1ccc(Cl)cc1 96.9, C-Cl in C=CC=C(Cl)C(=O)OC 94.7